Tautomers, computed (gas phase, 298.15 K, from a machine-learned potential, ±0.02 eV)

tautomer A	tautomer B	ΔH (A to B) (eV)	ΔG (A to B) (eV)	B at equilibrium (%)
C[Si](C)(C)N1CC1C(N)=O	C[Si](C)(C)N1CC1=C(N)O	1.650	1.636	<1
C[Si](C)(C)N1CC1C(N)=O	C[Si](C)(C)N1CC1C(=N)O	0.551	0.559	<1